Calculated conformers of CC(C)(C)[C@H]1C[C@@](CN)(CSc2cc3nnsc3nn2)CCN1 (gas phase, atoms numbered as in the SMILES, hydrogens last, from a machine-learned potential, ±0.1 kcal/mol):

conformer,shape,ΔE (kcal/mol)
1,C1-C2-C5-C6 67°; C6-C7-C8-N9 49°; C7-C8-N9-H38 59°; C6-C7-C10-S11 175°; C7-C10-S11-C12 100°; C2 on C5 equatorial; C8 on C7 axial; C10 on C7 equatorial; hydrogen bond N9-H···N20 2.26 Å,0.00
2,C1-C2-C5-C6 -69°; C6-C7-C8-N9 -180°; C7-C8-N9-H38 83°; C6-C7-C10-S11 -62°; C7-C10-S11-C12 86°; C2 on C5 equatorial; C8 on C7 axial; C10 on C7 equatorial,0.47
3,C1-C2-C5-C6 171°; C6-C7-C8-N9 50°; C7-C8-N9-H38 -62°; C6-C7-C10-S11 174°; C7-C10-S11-C12 100°; C2 on C5 equatorial; C8 on C7 axial; C10 on C7 equatorial; hydrogen bond N9-H···N20 2.25 Å,0.72
4,C1-C2-C5-C6 52°; C6-C7-C8-N9 178°; C7-C8-N9-H38 58°; C6-C7-C10-S11 -62°; C7-C10-S11-C12 85°; C2 on C5 equatorial; C8 on C7 axial; C10 on C7 equatorial,1.78
5,C1-C2-C5-C6 171°; C6-C7-C8-N9 38°; C7-C8-N9-H38 -171°; C6-C7-C10-S11 -66°; C7-C10-S11-C12 78°; C2 on C5 equatorial; C8 on C7 axial; C10 on C7 equatorial,2.05